Calculated bond strengths of COC(=O)C(N)C(=O)NCC(C)(C)C (isolated molecules, 298.15 K, machine-learned potential, ±2 kJ/mol)

bond: radicals formed; bond dissociation enthalpy (kJ/mol)
- N-H: COC(=O)C(N)C(=O)[N]CC(C)(C)C + [H]; 462
- C-H: [CH2]C(C)(C)CNC(=O)C(N)C(=O)OC + [H]; 431
- N-H: COC(=O)C([NH])C(=O)NCC(C)(C)C + [H]; 431
- C-O: C[O] + CC(C)(C)CNC(=O)C(N)[C]=O; 424
- C-N: COC(=O)C(N)C([NH])=O + [CH2]C(C)(C)C; 424
- C-N: COC(=O)C(N)[C]=O + CC(C)(C)C[NH]; 419
- C-H: [CH2]OC(=O)C(N)C(=O)NCC(C)(C)C + [H]; 418
- C-H: COC(=O)C(N)C(=O)N[CH]C(C)(C)C + [H]; 400
- C-C: COC(=O)C(N)C(=O)NC[C](C)C + [CH3]; 370
- C-O: [CH3] + CC(C)(C)CNC(=O)C(N)C([O])=O; 369
- C-C: [CH2]NC(=O)C(N)C(=O)OC + C[C](C)C; 341
- C-C: CO[C]=O + CC(C)(C)CNC(=O)[CH]N; 332
- C-N: COC(=O)[CH]C(=O)NCC(C)(C)C + [NH2]; 330
- C-H: COC(=O)[C](N)C(=O)NCC(C)(C)C + [H]; 298
- C-C: COC(=O)[CH]N + CC(C)(C)CN[C]=O; 291